Tautomers (computed, gas phase, 298.15 K, ±1.7 kJ/mol)

tautomer A	tautomer B	ΔH (A to B) (kJ/mol)	ΔG (A to B) (kJ/mol)	B at equilibrium (%)
CSC1=C(O)OC(O)C1	CSC1CC(O)OC1=O	-87.2	-83.8	>99